A distorted molecule: calculated positions (Å) and forces (eV/Å, ±0.009); atoms in the order of the SMILES, hydrogens last

**CC(=O)[C@@H](Cl)CC(=O)O**

Energy above the relaxed shape: 4.638 eV

| atom | x (Å) | y (Å) | z (Å) | Fx (eV/Å) | Fy (eV/Å) | Fz (eV/Å) |
| --- | --- | --- | --- | --- | --- | --- |
| C1 | -0.290 | -0.637 | 2.316 | 8.989 | -6.956 | -7.285 |
| C2 | 0.420 | 0.121 | 1.130 | 4.063 | -4.577 | 0.404 |
| O3 | 1.726 | -0.074 | 0.907 | -6.893 | 1.843 | 0.889 |
| C4 | -0.626 | 0.656 | 0.148 | 6.200 | 1.121 | 0.136 |
| Cl5 | -0.960 | 2.035 | 1.128 | -0.915 | 2.271 | -0.035 |
| C6 | 0.081 | 0.824 | -1.186 | -3.114 | 6.095 | -0.237 |
| C7 | 0.189 | -0.370 | -1.902 | 4.788 | -5.769 | 1.203 |
| O8 | -0.032 | -1.480 | -1.351 | -0.677 | 2.614 | -2.595 |
| O9 | 1.217 | -0.288 | -2.911 | -2.295 | 6.990 | 4.636 |
| H10 | -0.655 | -1.714 | 1.881 | 0.813 | 2.779 | 1.009 |
| H11 | 0.435 | -0.837 | 3.124 | 0.824 | -0.655 | -0.950 |
| H12 | -0.853 | -0.277 | 2.906 | -8.928 | 5.673 | 6.179 |
| H13 | -1.439 | 0.104 | 0.045 | -3.455 | -2.627 | -0.036 |
| H14 | -0.670 | 1.485 | -1.828 | 1.689 | -0.686 | 1.016 |
| H15 | 1.044 | 1.381 | -1.073 | -0.828 | -0.676 | -0.360 |
| H16 | 1.121 | -1.044 | -3.295 | -0.261 | -7.438 | -3.974 |

Bond to hydrogen, length, relaxed length, force on H away from its neighbour:
C1–H10 1.218 1.091 -3.062
C1–H11 1.104 1.085 -0.036
C1–H12 0.891 1.088 12.019
C4–H13 0.988 1.087 4.314
C6–H14 1.189 1.089 -1.997
C6–H15 1.118 1.088 -1.086
O9–H16 0.853 0.965 8.407